A relaxed molecule: computed positions (Å); atoms in the order of the SMILES, hydrogens last

26
C8H15NO2
C -2.454 -1.535 -0.958
C -1.537 -0.765 -0.829
C -0.465 0.238 -0.655
C -0.118 0.463 0.828
N 0.828 -0.481 1.389
C 0.321 -1.842 1.431
C 1.191 -0.045 2.726
O -0.916 1.506 -1.072
C -1.380 1.558 -2.414
O 0.608 -0.219 -1.430
C 1.762 0.614 -1.378
H -3.252 -2.227 -1.069
H -1.068 0.487 1.383
H 0.319 1.459 0.891
H 0.145 -2.209 0.424
H 1.068 -2.479 1.904
H -0.617 -1.921 2.001
H 1.611 0.959 2.685
H 1.943 -0.718 3.134
H 0.330 -0.032 3.411
H -1.613 2.600 -2.608
H -2.277 0.951 -2.543
H -0.611 1.215 -3.108
H 2.229 0.559 -0.396
H 2.440 0.221 -2.129
H 1.509 1.646 -1.621

Bonds of each atom but hydrogen, with their lengths:
C1: C2 1.204, H12 1.062
C2: C1 1.204, C3 1.478
C3: C2 1.478, C4 1.540, O8 1.409, O10 1.400
C4: C3 1.540, N5 1.449, H13 1.101, H14 1.089
N5: C4 1.449, C6 1.453, C7 1.452
C6: N5 1.453, H15 1.086, H16 1.090, H17 1.100
C7: N5 1.452, H18 1.089, H19 1.089, H20 1.100
O8: C3 1.409, C9 1.421
C9: O8 1.421, H21 1.085, H22 1.091, H23 1.091
O10: C3 1.400, C11 1.424
C11: O10 1.424, H24 1.089, H25 1.085, H26 1.090

Triple bond: C1#C2

SMILES: C#CC(CN(C)C)(OC)OC